Reaction enthalpies from bond strengths, computed (gas phase, 298.15 K, bond dissociation enthalpies in kJ/mol, ±2 kJ/mol)

CC(=O)c1nc(C)cs1 + hydrogen ([H][H]) → Cc1cscn1 + acetaldehyde (CC=O)
Broken: C-C in CC(=O)c1nc(C)cs1 411, H-H in hydrogen ([H][H]) 435
Formed: C-H in Cc1cscn1 466, C-H in acetaldehyde (CC=O) 373
ΔH = 846 - 839 = 7 kJ/mol